## Conformers (calculated, isolated molecules, atoms numbered as in the SMILES, hydrogens last, ±0.004 eV)

### CS(=O)(=O)[C@@H](Cl)CCOc1ccccc1

conformer,shape,ΔE (eV)
1,C1-S2-C5-Cl6 56°; S2-C5-C7-C8 174°; C5-C7-C8-O9 -58°; C7-C8-O9-C10 180°; C8-O9-C10-C11 0°,0.000
2,C1-S2-C5-Cl6 50°; S2-C5-C7-C8 72°; C5-C7-C8-O9 59°; C7-C8-O9-C10 -179°; C8-O9-C10-C11 179°,0.049
3,C1-S2-C5-Cl6 57°; S2-C5-C7-C8 173°; C5-C7-C8-O9 -55°; C7-C8-O9-C10 -76°; C8-O9-C10-C11 -6°,0.051
4,C1-S2-C5-Cl6 -59°; S2-C5-C7-C8 171°; C5-C7-C8-O9 -58°; C7-C8-O9-C10 177°; C8-O9-C10-C11 2°,0.053
5,C1-S2-C5-Cl6 62°; S2-C5-C7-C8 -62°; C5-C7-C8-O9 -168°; C7-C8-O9-C10 -179°; C8-O9-C10-C11 -1°,0.090

### CP(C)CCc1nc(N)n[nH]1

conformer,shape,ΔE (eV)
1,C1-P2-C4-C5 -90°; P2-C4-C5-C6 61°; C4-C5-C6-N7 74°; N7-C8-N9-H22 158°,0.000
2,C1-P2-C4-C5 -78°; P2-C4-C5-C6 -73°; C4-C5-C6-N7 -134°; N7-C8-N9-H22 -159°,0.010
3,C1-P2-C4-C5 -178°; P2-C4-C5-C6 -72°; C4-C5-C6-N7 -136°; N7-C8-N9-H22 29°,0.012
4,C1-P2-C4-C5 76°; P2-C4-C5-C6 180°; C4-C5-C6-N7 69°; N7-C8-N9-H22 158°,0.062
5,C1-P2-C4-C5 -75°; P2-C4-C5-C6 179°; C4-C5-C6-N7 -58°; N7-C8-N9-H22 28°,0.064

### COC(=O)CS[C@@H]1CN[C@@H]2[C@@H](CC[C@@H]2/C=N/O)C1

conformer,shape,ΔE (eV)
1,C1-O2-C3-O4 -3°; O2-C3-C5-S6 -90°; C3-C5-S6-C7 -70°; C5-S6-C7-C8 -77°; C13-C14-C15-N16 127°; S6 on C7 equatorial; C14 on C10 equatorial; C12 on C11 axial,0.000
2,C1-O2-C3-O4 2°; O2-C3-C5-S6 79°; C3-C5-S6-C7 -84°; C5-S6-C7-C8 -76°; C13-C14-C15-N16 127°; S6 on C7 equatorial; C14 on C10 equatorial; C12 on C11 axial,0.029
3,C1-O2-C3-O4 2°; O2-C3-C5-S6 83°; C3-C5-S6-C7 68°; C5-S6-C7-C8 -94°; C13-C14-C15-N16 128°; S6 on C7 equatorial; C14 on C10 equatorial; C12 on C11 axial,0.034
4,C1-O2-C3-O4 -1°; O2-C3-C5-S6 144°; C3-C5-S6-C7 -58°; C5-S6-C7-C8 -68°; C13-C14-C15-N16 -3°; S6 on C7 equatorial; C14 on C10 equatorial; C12 on C11 axial,0.087
5,C1-O2-C3-O4 -1°; O2-C3-C5-S6 170°; C3-C5-S6-C7 -175°; C5-S6-C7-C8 -75°; C13-C14-C15-N16 128°; S6 on C7 equatorial; C14 on C10 equatorial; C12 on C11 axial,0.109

### COC(=O)CS[C@@H]1CN[C@@H]2[C@@H](CC[C@H]2/C=N/O)C1

conformer,shape,ΔE (eV)
1,C1-O2-C3-O4 2°; O2-C3-C5-S6 90°; C3-C5-S6-C7 62°; C5-S6-C7-C8 -179°; C13-C14-C15-N16 5°; S6 on C7 equatorial; C14 on C10 equatorial; C12 on C11 axial,0.000
2,C1-O2-C3-O4 0°; O2-C3-C5-S6 -169°; C3-C5-S6-C7 -70°; C5-S6-C7-C8 -77°; C13-C14-C15-N16 -123°; S6 on C7 equatorial; C14 on C10 equatorial; C12 on C11 axial,0.052
3,C1-O2-C3-O4 -3°; O2-C3-C5-S6 -88°; C3-C5-S6-C7 -62°; C5-S6-C7-C8 -132°; C13-C14-C15-N16 120°; S6 on C7 equatorial; C14 on C10 equatorial; C12 on C11 axial,0.092
4,C1-O2-C3-O4 -2°; O2-C3-C5-S6 -62°; C3-C5-S6-C7 -151°; C5-S6-C7-C8 -67°; C13-C14-C15-N16 4°; S6 on C7 equatorial; C14 on C10 equatorial; C12 on C11 axial,0.132
5,C1-O2-C3-O4 -1°; O2-C3-C5-S6 171°; C3-C5-S6-C7 -175°; C5-S6-C7-C8 -72°; C13-C14-C15-N16 3°; S6 on C7 equatorial; C14 on C10 equatorial; C12 on C11 axial,0.142

### COC(=O)CS[C@@H]1CN[C@@H]2[C@H](CC[C@H]2/C=N\O)C1

conformer,shape,ΔE (eV)
1,C1-O2-C3-O4 3°; O2-C3-C5-S6 90°; C3-C5-S6-C7 61°; C5-S6-C7-C8 -178°; C13-C14-C15-N16 -157°; S6 on C7 equatorial; C14 on C10 equatorial; C12 on C11 equatorial,0.000
2,C1-O2-C3-O4 -2°; O2-C3-C5-S6 -93°; C3-C5-S6-C7 -62°; C5-S6-C7-C8 -65°; C13-C14-C15-N16 -70°; S6 on C7 equatorial; C14 on C10 equatorial; C12 on C11 equatorial,0.000
3,C1-O2-C3-O4 0°; O2-C3-C5-S6 -178°; C3-C5-S6-C7 -68°; C5-S6-C7-C8 -74°; C13-C14-C15-N16 -157°; S6 on C7 equatorial; C14 on C10 equatorial; C12 on C11 equatorial,0.041
4,C1-O2-C3-O4 2°; O2-C3-C5-S6 93°; C3-C5-S6-C7 64°; C5-S6-C7-C8 -178°; C13-C14-C15-N16 55°; S6 on C7 equatorial; C14 on C10 equatorial; C12 on C11 equatorial,0.076
5,C1-O2-C3-O4 -1°; O2-C3-C5-S6 167°; C3-C5-S6-C7 64°; C5-S6-C7-C8 180°; C13-C14-C15-N16 -69°; S6 on C7 equatorial; C14 on C10 equatorial; C12 on C11 equatorial,0.079

### CO/C(Cc1ccc(OC)cc1)=N/CC(F)F

conformer,shape,ΔE (eV)
1,C1-O2-C3-C4 -179°; O2-C3-C4-C5 109°; C3-C4-C5-C6 125°; C7-C8-O9-C10 0°; C3-N13-C14-C15 -159°,0.000
2,C1-O2-C3-C4 -178°; O2-C3-C4-C5 107°; C3-C4-C5-C6 123°; C7-C8-O9-C10 -179°; C3-N13-C14-C15 103°,0.019
3,C1-O2-C3-C4 -175°; O2-C3-C4-C5 93°; C3-C4-C5-C6 -63°; C7-C8-O9-C10 179°; C3-N13-C14-C15 124°,0.022
4,C1-O2-C3-C4 178°; O2-C3-C4-C5 -104°; C3-C4-C5-C6 45°; C7-C8-O9-C10 0°; C3-N13-C14-C15 -179°,0.024